Calculated bonds broken and formed (gas phase, 298.15 K, bond dissociation enthalpies in kJ/mol, ±2 kJ/mol)

C#Cc1cccc(OCS(C)(=O)=O)c1 + [H][H] (hydrogen) -> CS(=O)(=O)COc1ccccc1 + C#C (acetylene): ΔH -9.9 kJ/mol
  broken: C-C in C#Cc1cccc(OCS(C)(=O)=O)c1 584.0, H-H in [H][H] (hydrogen) 435.4
  formed: C-H in CS(=O)(=O)COc1ccccc1 472.1, C-H in C#C (acetylene) 557.2